Isomers (computed, gas phase, 298.15 K)

C13H13N7O2S (±4 kJ/mol):

isomer                                        enthalpy above the lowest of these (kJ/mol)
CO[C@@H](c1ccccc1)N(c1nnns1)[C@H](O)c1nccnn1  59
CC(C)(C)c1ncc2nc(S(=O)(=O)c3cnccn3)nnc2n1     0

C14H15N3O3S3 (±1.4 kJ/mol):

isomer                                                    enthalpy above the lowest of these (kJ/mol)
C[C@@](CC(=O)[C@H]1CCSC1)(c1csc([N+](=O)[O-])c1)c1cnsn1   1
C[C@@](CC(=O)[C@@H]1CCSC1)(c1csc([N+](=O)[O-])c1)c1cnsn1  0